**Isomers, computed (isolated molecules, 298.15 K, ±0.7 kcal/mol)**

C9H7NO3S:

| isomer | ΔH relative to the lowest isomer listed (kcal/mol) |
| --- | --- |
| C=C/C=C(\C(=O)c1cccs1)[N+](=O)[O-] | 89.7 |
| O=C=C(S)Cc1ccc([N+](=O)[O-])cc1 | 77.3 |
| O=CCC(=S)c1ccc([N+](=O)[O-])cc1 | 75.0 |
| N#CCC(=O)OC(=O)Cc1cccs1 | 0.0 |

C13H13NO3S:

| isomer | ΔH relative to the lowest isomer listed (kcal/mol) |
| --- | --- |
| NS(=O)(=O)c1ccccc1COc1ccccc1 | 8.9 |
| NS(=O)(=O)c1ccccc1[C@H](O)c1ccccc1 | 0.0 |